Calculated tautomeric equilibria (gas phase, 298.15 K, from a machine-learned potential, ±2 kJ/mol):

tautomer A: tautomer B; ΔH (A to B) (kJ/mol); ΔG (A to B) (kJ/mol); B at equilibrium (%)
- N#Cc1ccc(C(=O)CC=O)cc1: N#Cc1ccc(C(O)=CC=O)cc1; -19; -14; >99
- N#Cc1ccc(C(=O)CC=O)cc1: N#Cc1ccc(C(=O)C=CO)cc1; -20; -15; >99
- N#Cc1ccc(CC(=O)Oc2ccccc2)cc1: N#Cc1ccc(C=C(O)Oc2ccccc2)cc1; 76; 76; <1
- N#Cc1ccc(CC(=O)S)cc1: N#Cc1ccc(CC(O)=S)cc1; 17; 18; <1
- N#Cc1ccc(CC(=O)S)cc1: N#Cc1ccc(C=C(O)S)cc1; 56; 56; <1
- N#Cc1ccc(CC(N)=O)cc1: N#Cc1ccc(CC(=N)O)cc1; 44; 45; <1
- N#Cc1ccc(CC(N)=O)cc1: N#Cc1ccc(C=C(N)O)cc1; 75; 77; <1